Calculated forces (±0.2 kcal/mol/Å), one bond to hydrogen stretched or pressed. Atoms in the order of the SMILES, hydrogens last

molecule	bond	relaxed length (Å)	length (Å)	force on H, away from its neighbour (kcal/mol/Å)	energy above the relaxed shape (kcal/mol)
CC(O)(O)[C@H]1CO1	O4–H12	0.966	1.062	-78.2	4.2
[SiH3]/C=C/[C@H]1C[C@@H]1c1ccco1	Si1–H13	1.477	1.921	-73.2	22.4
NC(=O)CNC(=O)[C@H](N)CO	C4–H15	1.089	1.414	-104.1	23.0